**Proton affinities, calculated (isolated molecules, 298.15 K, ±1.9 kJ/mol)**

**NC(=S)NC(F)F**

ion formed,atom,proton affinity (kJ/mol)
NC(=[SH+])NC(F)F,S,871

**CS(=O)C(N)(O)CN**

ion formed,atom,proton affinity (kJ/mol)
CS(=O)C(N)(O)C[NH3+],N,943
CS(=[OH+])C(N)(O)CN,O,924
CS(=O)C([NH3+])(O)CN,N,910